Calculated bond lengths and angles (gas phase, atoms numbered as in the SMILES, hydrogens last)

COC(=O)c1cccc(NCS)c1

bond,length (Å)
C1-O2,1.431
O2-C3,1.341
C3=O4,1.207
C3-C5,1.487
C5:C6,1.391
C6:C7,1.392
C7:C8,1.385
C8:C9,1.401
C9-N10,1.395
N10-C11,1.433
C11-S12,1.834
C9:C13,1.393
C13:C5,1.394
C1-H14,1.087
C1-H15,1.084
C1-H16,1.087
C6-H17,1.078
C7-H18,1.081
C8-H19,1.083
N10-H20,1.008
C11-H21,1.087
C11-H22,1.085
S12-H23,1.338
C13-H24,1.080

angle,value (degrees)
C1-O2-C3,114.3
O2-C3-O4,123.2
O2-C3-C5,112.5
O4-C3-C5,124.3
C3-C5-C6,122.0
C3-C5-C13,116.9
C6-C5-C13,121.1
C5-C6-C7,118.6
C6-C7-C8,120.7
C7-C8-C9,120.8
C8-C9-N10,119.1
C8-C9-C13,118.6
N10-C9-C13,122.3
C9-N10-C11,120.2

COC(=O)c1cccc(NCc2ccccc2)c1

bond,length (Å)
C1-O2,1.430
O2-C3,1.344
C3=O4,1.207
C3-C5,1.487
C5:C6,1.390
C6:C7,1.391
C7:C8,1.386
C8:C9,1.402
C9-N10,1.392
N10-C11,1.448
C11-C12,1.513
C12:C13,1.393
C13:C14,1.390
C14:C15,1.391
C15:C16,1.391
C16:C17,1.391
C9:C18,1.396
C18:C5,1.396
C17:C12,1.392
C1-H19,1.087
C1-H20,1.084
C1-H21,1.087
C6-H22,1.079
C7-H23,1.081
C8-H24,1.083
N10-H25,1.005
C11-H26,1.097
C11-H27,1.091
C13-H28,1.083
C14-H29,1.081
C15-H30,1.081
C16-H31,1.081
C17-H32,1.081
C18-H33,1.078

angle,value (degrees)
C1-O2-C3,114.3
O2-C3-O4,123.0
O2-C3-C5,112.5
O4-C3-C5,124.4
C3-C5-C6,117.8
C3-C5-C18,121.0
C6-C5-C18,121.1
C5-C6-C7,118.8
C6-C7-C8,120.6
C7-C8-C9,120.8
C8-C9-N10,119.3
C8-C9-C18,118.8
N10-C9-C18,121.8
C9-N10-C11,120.0

COCNc1cccc(C(C)(C)C)c1

bond,length (Å)
C1-O2,1.413
O2-C3,1.407
C3-N4,1.434
N4-C5,1.395
C5:C6,1.399
C6:C7,1.383
C7:C8,1.395
C8:C9,1.393
C9-C10,1.526
C10-C11,1.533
C10-C12,1.533
C10-C13,1.527
C9:C14,1.400
C14:C5,1.393
C1-H15,1.090
C1-H16,1.086
C1-H17,1.095
C3-H18,1.091
C3-H19,1.095
N4-H20,1.004
C6-H21,1.083
C7-H22,1.081
C8-H23,1.079
C11-H24,1.089
C11-H25,1.091
C11-H26,1.090
C12-H27,1.090
C12-H28,1.089
C12-H29,1.091
C13-H30,1.090
C13-H31,1.090
C13-H32,1.090
C14-H33,1.081

angle,value (degrees)
C1-O2-C3,112.6
O2-C3-N4,113.6
C3-N4-C5,120.9
N4-C5-C6,119.7
N4-C5-C14,121.0
C6-C5-C14,119.3
C5-C6-C7,119.6
C6-C7-C8,121.0
C7-C8-C9,120.2
C8-C9-C10,122.7
C8-C9-C14,118.6
C10-C9-C14,118.7
C9-C10-C11,109.4
C9-C10-C12,109.4